## Enthalpies of isomers, calculated (isolated molecules, 298.15 K)

### C10H17NOS2 (±0.6 kcal/mol)

isomer	enthalpy above the lowest of these (kcal/mol)
OC[C@@H]1N[C@]23CC[C@H]2CCS[C@@H]3[C@@H]1S	23.8
O/N=C/[C@@]12CCSCC[C@@H]1CCSC2	40.4
ON[C@@]12CCC[C@@]13CCSC[C@@H]3SC2	32.4
C1C[C@@H]2[C@H]3SCSC[C@@H]3C[C@@H]2NCO1	12.8
N[C@@H]1CCS[C@H]1C(=O)[C@@H]1CCCSC1	0.0

### C14H11ClO2S (±0.3 kcal/mol)

isomer	enthalpy above the lowest of these (kcal/mol)
O=C1OC[C@@H](c2cccs2)[C@H]1c1ccc(Cl)cc1	0.9
O=C1OC[C@@H](c2cccs2)[C@@H]1c1ccc(Cl)cc1	0.0

### C12H16 (±0.2 kcal/mol)

isomer	enthalpy above the lowest of these (kcal/mol)
C#C[C@@H](C=C)C[C@@H](C=C)CC=C	0.0
C#C[C@@H](C=C)C[C@H](C=C)CC=C	1.0

### C8H10O3 (±0.2 kcal/mol)

isomer	enthalpy above the lowest of these (kcal/mol)
C=C/C=C(\C)C(=O)CC(=O)O	0.0
C=C/C=C(/C)C(=O)CC(=O)O	3.3

### C12H15BrClF3N2O5 (±0.3 kcal/mol)

isomer	enthalpy above the lowest of these (kcal/mol)
C[C@@H](Br)OC(=O)c1c[nH]c([C@H](Cl)[C@@H](O)C[C@@H](N)O)c1OC(F)(F)F	1.8
C[C@@H](Br)OC(=O)c1c[nH]c([C@@H](Cl)[C@@H](O)C[C@H](N)O)c1OC(F)(F)F	0.0
C[C@@H](Br)OC(=O)c1c[nH]c([C@@H](Cl)[C@H](O)C[C@H](N)O)c1OC(F)(F)F	0.6
C[C@@H](Br)OC(=O)c1c[nH]c([C@@H](Cl)[C@H](O)C[C@@H](N)O)c1OC(F)(F)F	2.2

### C8H14O2Si2 (±0.5 kcal/mol)

isomer	enthalpy above the lowest of these (kcal/mol)
COc1ccc(CO[SiH2][SiH3])cc1	3.7
COc1ccc([SiH2]OC[SiH3])cc1	0.0

### C16H14N2O4S (±0.3 kcal/mol)

isomer	enthalpy above the lowest of these (kcal/mol)
C=C[C@@H]1[C@H](C(=O)O)[C@]1(CC(=O)c1ccccc1)Sc1cnno1	3.9
C=C[C@@H]1[C@@H](C(=O)O)[C@@]1(CC(=O)c1ccccc1)Sc1cnno1	3.1
C=C[C@@H]1[C@H](C(=O)O)[C@@]1(CC(=O)c1ccccc1)Sc1cnno1	0.7
C=C[C@@H]1[C@@H](C(=O)O)[C@]1(CC(=O)c1ccccc1)Sc1cnno1	0.0

### C10H9F3O3 (±0.7 kcal/mol)

isomer	enthalpy above the lowest of these (kcal/mol)
O=C(O)COCc1ccc(C(F)(F)F)cc1	2.6
O=C(O)[C@@H](COc1ccccc1)C(F)(F)F	0.0
O=C(COc1ccccc1)[C@@H](O)C(F)(F)F	20.0
O=C[C@@H](COc1ccccc1)OC(F)(F)F	24.4
FC(F)(F)O/C=C\OCOc1ccccc1	38.4
O=C[C@@H](O)[C@@H](O)c1ccc(C(F)(F)F)cc1	10.9
COCOC(=O)c1cccc(C(F)(F)F)c1	6.2
CC(=O)OCOc1cccc(C(F)(F)F)c1	1.8